Computed positions (Å) and forces (kJ/mol/Å, ±0.9), distorted molecules. Atoms in the order of the SMILES, hydrogens last

# CS[C@H](O)[C@@H](O)CC(=O)O

Energy above the relaxed shape: 26.8 kJ/mol

{"atoms": ["C", "S", "C", "O", "C", "O", "C", "C", "O", "O", "H", "H", "H", "H", "H", "H", "H", "H", "H", "H"],
 "positions": [[-0.478, -3.328, 0.153], [0.873, -2.141, 0.075], [-0.105, -0.61, -0.071], [-1.038, -0.656, -1.117], [0.893, 0.53, -0.281], [1.473, 0.41, -1.575], [0.305, 1.885, -0.193], [-0.244, 2.286, 1.109], [-0.092, 1.648, 2.12], [-0.864, 3.48, 1.089], [-1.035, -3.208, 1.079], [-1.136, -3.198, -0.701], [-0.033, -4.319, 0.125], [-0.664, -0.467, 0.852], [-0.529, -0.572, -1.933], [1.657, 0.483, 0.498], [1.945, -0.429, -1.608], [-0.634, 1.899, -0.938], [0.918, 2.642, -0.618], [-1.123, 3.667, 2.001]],
 "forces": [[-2.5, 0.9, -0.8], [1.9, 1.7, 0.0], [-9.3, 11.4, 1.5], [1.0, 0.3, 1.3], [89.1, -52.8, 48.7], [-8.3, 10.0, 1.7], [-363.5, 11.4, -274.6], [55.8, 14.0, 82.2], [-26.2, -7.5, 26.8], [-2.3, -8.3, -13.8], [0.6, 0.2, -0.9], [0.6, -0.2, 0.7], [0.6, 0.1, 0.3], [0.1, -0.7, -1.4], [-0.7, 0.5, -0.6], [15.6, -34.1, 0.2], [-1.8, 1.7, 2.5], [172.1, 1.8, 137.9], [77.5, 54.2, -9.7], [-0.6, -4.5, -2.1]]}

# CSCN(C)/C=C/C1CC1

Energy above the relaxed shape: 175.9 kJ/mol

{"atoms": ["C", "S", "C", "N", "C", "C", "C", "C", "C", "C", "H", "H", "H", "H", "H", "H", "H", "H", "H", "H", "H", "H", "H", "H", "H"],
 "positions": [[-1.141, -1.931, 1.471], [0.355, -2.857, 1.206], [1.607, -1.465, 1.275], [1.763, -0.657, 0.207], [2.05, -1.267, -1.14], [0.774, 0.363, 0.166], [0.236, 0.968, -0.923], [-0.57, 2.149, -0.975], [-1.624, 2.358, 0.207], [-2.067, 1.949, -1.235], [-1.922, -2.612, 1.592], [-1.341, -1.244, 0.558], [-1.053, -1.342, 2.334], [2.55, -2.109, 1.364], [1.381, -0.957, 2.129], [2.513, -0.519, -1.783], [2.846, -1.989, -0.829], [1.24, -1.81, -1.601], [0.493, 0.717, 1.041], [0.621, 0.629, -2.09], [-0.183, 3.074, -1.398], [-1.601, 1.51, 0.931], [-1.778, 3.289, 0.567], [-2.556, 2.724, -1.718], [-2.395, 0.94, -1.399]],
 "forces": [[50.9, 158.9, -273.8], [44.9, -5.0, -12.5], [181.3, -521.0, -27.6], [-175.9, 273.0, -388.6], [187.5, -37.9, 247.8], [121.4, -79.7, -480.5], [303.0, -214.6, -327.6], [-295.9, 122.5, 147.2], [152.2, -456.8, -246.7], [163.7, -1.0, 220.6], [-126.8, -100.8, 10.1], [12.2, -111.1, 151.4], [6.0, 84.7, 118.3], [-104.0, 93.9, 37.6], [-26.4, 139.9, 224.5], [-30.3, -4.7, 3.7], [-48.9, 22.5, -82.2], [-43.8, 11.4, 0.6], [-110.4, 140.9, 409.6], [-103.7, 64.8, 335.1], [19.5, -30.9, 10.4], [-12.8, 100.3, -54.1], [-60.1, 261.8, 86.5], [-85.6, 101.2, -112.0], [-18.0, -12.1, 2.2]]}